## Reaction energies (computed, gas phase, 298.15 K, ±0.9 kcal/mol)

reaction                                                                                             ΔH (kcal/mol)  ΔG (kcal/mol)
CC(C)c1cccc(C(=O)NCCN)c1 + ClCl (chlorine) -> CC(C)c1ccc(Cl)c(C(=O)NCCN)c1 + Cl (hydrogen chloride)  -26.9          -26.1